**Tautomeric equilibria, computed (isolated molecules, 298.15 K, ±0.02 eV)**

| tautomer A | tautomer B | ΔH (A to B) (eV) | ΔG (A to B) (eV) |
| --- | --- | --- | --- |
| C#CC(C)(C)CC(=O)OC | C#CC(C)(C)C=C(O)OC | 1.080 | 1.104 |
| CC(=O)OCOc1cccc(F)c1 | C=C(O)OCOc1cccc(F)c1 | 1.101 | 1.129 |
| COC(=O)CC(=O)NCC=O | COC(=O)C=C(O)NCC=O | 0.321 | 0.363 |
| COC(=O)CC(=O)NCC=O | COC(O)=CC(=O)NCC=O | 0.410 | 0.447 |
| COC(=O)CC(=O)NCC=O | COC(=O)C=C(O)NC=CO | 0.587 | 0.608 |
| COC(=O)CC(=O)NCC=O | COC(=O)CC(O)=NCC=O | 0.694 | 0.705 |
| C=CCC=CC(=O)CC(C)C | C=CCC=CC(O)=CC(C)C | 0.408 | 0.413 |
| C=CCC=CC(=O)CC(C)C | CC=CC=CC(=O)CC(C)C | -0.323 | -0.325 |
| C=CCC=CC(=O)CC(C)C | C=CC=CCC(O)=CC(C)C | 0.383 | 0.400 |
| C=CCC=CC(=O)CC(C)C | CC=CC=CC(O)=CC(C)C | 0.085 | 0.085 |
| CCOc1nc2nc(NC(C)=O)nnc2nc1C(F)(F)F | CCOc1nc2nc(N=C(C)O)nnc2nc1C(F)(F)F | 0.350 | 0.357 |
| CCOc1nc2nc(NC(C)=O)nnc2nc1C(F)(F)F | C=C(O)N=c1nnc2nc(C(F)(F)F)c(OCC)[nH]c-2n1 | 2.270 | 2.283 |
| CCOc1nc2nc(NC(C)=O)nnc2nc1C(F)(F)F | C=C(O)N=c1nnc2nc(C(F)(F)F)c(OCC)nc2[nH]1 | 1.398 | 1.407 |
| CCOc1nc2nc(NC(C)=O)nnc2nc1C(F)(F)F | CCOc1nc2nc(=NC(C)=O)[nH]nc2nc1C(F)(F)F | 0.477 | 0.478 |
| CC(=O)Nc1nc(-c2ccccc2)c[nH]1 | C=C(O)Nc1nc(-c2ccccc2)c[nH]1 | 1.162 | 1.158 |
| CC(=O)Nc1nc(-c2ccccc2)c[nH]1 | CC(O)=Nc1ncc(-c2ccccc2)[nH]1 | 0.220 | 0.252 |
| CC(=O)Nc1nc(-c2ccccc2)c[nH]1 | CC(=O)N=c1[nH]cc(-c2ccccc2)[nH]1 | 0.263 | 0.267 |
| CC(=O)Nc1nc(-c2ccccc2)c[nH]1 | C=C(O)N=c1[nH]cc(-c2ccccc2)[nH]1 | 1.444 | 1.459 |